# Calculated electron affinities of radicals (gas phase, 298.15 K, ±2 kJ/mol)

radical	anion	electron affinity (kJ/mol)
C[Si](C)(C)[CH]C(=O)Oc1ccccc1	C[Si](C)(C)[CH-]C(=O)Oc1ccccc1	241
Cc1ccc([CH]C(=O)Oc2ccccc2)cc1	Cc1ccc([CH-]C(=O)Oc2ccccc2)cc1	213
N#C[CH]CC(=O)Oc1ccccc1	N#C[CH-]CC(=O)Oc1ccccc1	185
N#CC[CH]C(=O)Oc1ccccc1	N#CC[CH-]C(=O)Oc1ccccc1	253
[NH]C(=O)CC(=O)Oc1ccccc1	[NH-]C(=O)CC(=O)Oc1ccccc1	323
NC(=O)[CH]C(=O)Oc1ccccc1	NC(=O)[CH-]C(=O)Oc1ccccc1	288
[NH]c1ccc(CC(=O)Oc2ccccc2)cc1	[NH-]c1ccc(CC(=O)Oc2ccccc2)cc1	182
Nc1ccc([CH]C(=O)Oc2ccccc2)cc1	Nc1ccc([CH-]C(=O)Oc2ccccc2)cc1	195
O=C([CH]C1CCC1)Oc1ccccc1	O=C([CH-]C1CCC1)Oc1ccccc1	201
O=C([CH]CCO)Oc1ccccc1	O=C([CH-]CCO)Oc1ccccc1	221
O=C([CH]O)Oc1ccccc1	O=C([CH-]O)Oc1ccccc1	162
[O]CC(=O)Oc1ccccc1	O=C(C[O-])Oc1ccccc1	240
O=C([CH]Oc1ccccc1)Oc1ccccc1	O=C([CH-]Oc1ccccc1)Oc1ccccc1	207
O=C([CH]S)Oc1ccccc1	O=C([CH-]S)Oc1ccccc1	197
O=C(C[S])Oc1ccccc1	O=C(C[S-])Oc1ccccc1	252
[O]C(=O)CCC(=O)Oc1ccccc1	O=C([O-])CCC(=O)Oc1ccccc1	367
O=C(O)[CH]CC(=O)Oc1ccccc1	O=C(O)[CH-]CC(=O)Oc1ccccc1	208
O=C(O)C[CH]C(=O)Oc1ccccc1	O=C(O)C[CH-]C(=O)Oc1ccccc1	279